**Calculated tautomeric equilibria (gas phase, 298.15 K, machine-learned potential, ±1.7 kJ/mol)**

{"tautomer_a": "COc1ncccc1S", "tautomer_b": "COC1=NC=CCC1=S", "delta_h_a_to_b_kj_per_mol": 117, "delta_g_a_to_b_kj_per_mol": 117, "b_at_equilibrium": "<1"}
{"tautomer_a": "Cc1cccnc1O", "tautomer_b": "Cc1ccc[nH]c1=O", "delta_h_a_to_b_kj_per_mol": -1, "delta_g_a_to_b_kj_per_mol": -1, "b_at_equilibrium": 64}
{"tautomer_a": "Cc1ncccc1C=O", "tautomer_b": "C=C1NC=CC=C1C=O", "delta_h_a_to_b_kj_per_mol": 83, "delta_g_a_to_b_kj_per_mol": 83, "b_at_equilibrium": "<1"}
{"tautomer_a": "Cc1ncccc1C=O", "tautomer_b": "C=C1N=CC=CC1C=O", "delta_h_a_to_b_kj_per_mol": 141, "delta_g_a_to_b_kj_per_mol": 139, "b_at_equilibrium": "<1"}
{"tautomer_a": "Cc1ncccc1C=O", "tautomer_b": "C=c1ncccc1=CO", "delta_h_a_to_b_kj_per_mol": 127, "delta_g_a_to_b_kj_per_mol": 130, "b_at_equilibrium": "<1"}
{"tautomer_a": "Cc1ncccc1CN", "tautomer_b": "C=C1NC=CC=C1CN", "delta_h_a_to_b_kj_per_mol": 87, "delta_g_a_to_b_kj_per_mol": 89, "b_at_equilibrium": "<1"}
{"tautomer_a": "Cc1ncccc1O", "tautomer_b": "C=C1NC=CC=C1O", "delta_h_a_to_b_kj_per_mol": 92, "delta_g_a_to_b_kj_per_mol": 92, "b_at_equilibrium": "<1"}
{"tautomer_a": "Cc1ncccc1O", "tautomer_b": "C=C1NC=CCC1=O", "delta_h_a_to_b_kj_per_mol": 95, "delta_g_a_to_b_kj_per_mol": 91, "b_at_equilibrium": "<1"}
{"tautomer_a": "Cc1ncccc1O", "tautomer_b": "CC1=NC=CCC1=O", "delta_h_a_to_b_kj_per_mol": 82, "delta_g_a_to_b_kj_per_mol": 78, "b_at_equilibrium": "<1"}
{"tautomer_a": "N#Cc1cccnc1N", "tautomer_b": "N#Cc1ccc[nH]c1=N", "delta_h_a_to_b_kj_per_mol": 62, "delta_g_a_to_b_kj_per_mol": 63, "b_at_equilibrium": "<1"}